Calculated reaction thermochemistry (gas phase, 298.15 K, ±0.6 kcal/mol):

{"reaction": "COCC(CO)CO -> COCC(C=O)CO + [H][H]", "type": "loss of hydrogen from the alcohol", "delta_h_kcal_per_mol": 18.0, "delta_g_kcal_per_mol": 8.8}
{"reaction": "COCC(CO)CO + ClCl -> OCC(CO)COCCl + Cl", "type": "chlorination of a saturated carbon", "delta_h_kcal_per_mol": -30.7, "delta_g_kcal_per_mol": -30.6}
{"reaction": "COCC(CO)CO + ClCl -> COCC(Cl)(CO)CO + Cl", "type": "chlorination of a saturated carbon", "delta_h_kcal_per_mol": -31.6, "delta_g_kcal_per_mol": -30.9}
{"reaction": "COCC(CO)CO -> C=C(CO)COC + O", "type": "loss of water", "delta_h_kcal_per_mol": 10.0, "delta_g_kcal_per_mol": -1.8}
{"reaction": "COCC(F)CO + C -> CCOC + OCCF", "type": "exchange of groups with methane", "delta_h_kcal_per_mol": 5.4, "delta_g_kcal_per_mol": 3.4}
{"reaction": "COCC(F)CO + ClCl -> OCC(F)COCCl + Cl", "type": "chlorination of a saturated carbon", "delta_h_kcal_per_mol": -31.5, "delta_g_kcal_per_mol": -30.8}
{"reaction": "COCC(F)CO -> COCC(F)C=O + [H][H]", "type": "loss of hydrogen from the alcohol", "delta_h_kcal_per_mol": 21.1, "delta_g_kcal_per_mol": 12.2}
{"reaction": "COCC(F)CO + ClCl -> COCC(F)(Cl)CO + Cl", "type": "chlorination of a saturated carbon", "delta_h_kcal_per_mol": -31.0, "delta_g_kcal_per_mol": -29.8}
{"reaction": "COCC([SiH3])CO + C -> CCOC + OCC[SiH3]", "type": "exchange of groups with methane", "delta_h_kcal_per_mol": 4.2, "delta_g_kcal_per_mol": 1.8}
{"reaction": "COCC([SiH3])CO + C -> CCO + COCC[SiH3]", "type": "exchange of groups with methane", "delta_h_kcal_per_mol": 3.9, "delta_g_kcal_per_mol": 1.5}
{"reaction": "COCC([SiH3])CO + ClCl -> COCC([SiH3])C(O)Cl + Cl", "type": "chlorination of a saturated carbon", "delta_h_kcal_per_mol": -35.3, "delta_g_kcal_per_mol": -34.2}
{"reaction": "COCC([SiH3])CO -> COCC([SiH3])C=O + [H][H]", "type": "loss of hydrogen from the alcohol", "delta_h_kcal_per_mol": 16.6, "delta_g_kcal_per_mol": 7.7}
{"reaction": "COCCC(CN)CO + ClCl -> COCC(Cl)C(CN)CO + Cl", "type": "chlorination of a saturated carbon", "delta_h_kcal_per_mol": -29.2, "delta_g_kcal_per_mol": -28.8}
{"reaction": "COCCC(CN)CO + C -> CCN + COCCCCO", "type": "exchange of groups with methane", "delta_h_kcal_per_mol": 4.4, "delta_g_kcal_per_mol": 1.6}
{"reaction": "COCCC(CN)CO + C -> CCO + COCCCCN", "type": "exchange of groups with methane", "delta_h_kcal_per_mol": 6.4, "delta_g_kcal_per_mol": 3.0}
{"reaction": "COCCC(CN)CO -> C=C(CN)CCOC + O", "type": "loss of water", "delta_h_kcal_per_mol": 9.3, "delta_g_kcal_per_mol": -3.0}
{"reaction": "COc1ccc(C(C)CO)cc1 + ClCl -> COc1ccc(C(CO)CCl)cc1 + Cl", "type": "chlorination of a saturated carbon", "delta_h_kcal_per_mol": -28.0, "delta_g_kcal_per_mol": -27.2}
{"reaction": "COc1ccc(C(C)CO)cc1 + ClCl -> COc1ccc(C(C)CO)cc1Cl + Cl", "type": "chlorination of the aromatic ring", "delta_h_kcal_per_mol": -27.8, "delta_g_kcal_per_mol": -27.1}
{"reaction": "COc1ccc(C(C)CO)cc1 -> COc1ccc(C(C)C=O)cc1 + [H][H]", "type": "loss of hydrogen from the alcohol", "delta_h_kcal_per_mol": 17.6, "delta_g_kcal_per_mol": 8.6}
{"reaction": "COc1ccc(C(C)CO)cc1 + O[N+](=O)[O-] -> COc1ccc(C(C)CO)cc1[N+](=O)[O-] + O", "type": "nitration of the aromatic ring with nitric acid", "delta_h_kcal_per_mol": -24.9, "delta_g_kcal_per_mol": -23.5}
{"reaction": "COc1ccc(C(CO)CCF)cc1 + ClCl -> COc1ccc(C(CO)CCF)c(Cl)c1 + Cl", "type": "chlorination of the aromatic ring", "delta_h_kcal_per_mol": -28.3, "delta_g_kcal_per_mol": -27.2}
{"reaction": "COc1ccc(C(CO)CCF)cc1 + ClCl -> COc1ccc(C(Cl)(CO)CCF)cc1 + Cl", "type": "chlorination of a saturated carbon", "delta_h_kcal_per_mol": -31.0, "delta_g_kcal_per_mol": -29.5}
{"reaction": "COc1ccc(C(CO)CCF)cc1 -> COc1ccc(C(C=O)CCF)cc1 + [H][H]", "type": "loss of hydrogen from the alcohol", "delta_h_kcal_per_mol": 16.7, "delta_g_kcal_per_mol": 7.5}
{"reaction": "COc1ccc(C(CO)CCF)cc1 + ClCl -> COc1ccc(C(CO)CCF)cc1Cl + Cl", "type": "chlorination of the aromatic ring", "delta_h_kcal_per_mol": -27.8, "delta_g_kcal_per_mol": -27.1}